Conformers, computed (gas phase, atoms numbered as in the SMILES, hydrogens last, from a machine-learned potential, ±0.1 kcal/mol)

CC[C@@H]1C[C@H](OC)CCC[C@H]1Cc1ccccc1:

conformer	shape	relative energy (kcal/mol)
1	C1-C2-C3-C4 57°; C4-C5-O6-C7 168°; C10-C11-C12-C13 -66°; C11-C12-C13-C14 -72°	0.00
2	C1-C2-C3-C4 -75°; C4-C5-O6-C7 169°; C10-C11-C12-C13 -172°; C11-C12-C13-C14 -100°	0.55
3	C1-C2-C3-C4 58°; C4-C5-O6-C7 81°; C10-C11-C12-C13 -169°; C11-C12-C13-C14 74°	0.84
4	C1-C2-C3-C4 68°; C4-C5-O6-C7 80°; C10-C11-C12-C13 63°; C11-C12-C13-C14 90°	1.09
5	C1-C2-C3-C4 -75°; C4-C5-O6-C7 -61°; C10-C11-C12-C13 -65°; C11-C12-C13-C14 108°	1.12

CC[C@@H]1C[C@@H](Oc2ccco2)[C@@H](N)[C@@]1(C)NN:

conformer	shape	relative energy (kcal/mol)
1	C1-C2-C3-C4 -64°; C4-C5-O6-C7 -62°; C5-O6-C7-C8 127°; C5-C12-N13-H31 48°; C12-C14-N16-N17 -70°; hydrogen bond N17-H···N13 2.20 Å	0.00
2	C1-C2-C3-C4 -64°; C4-C5-O6-C7 -61°; C5-O6-C7-C8 133°; C5-C12-N13-H31 -170°; C12-C14-N16-N17 59°	1.68
3	C1-C2-C3-C4 -68°; C4-C5-O6-C7 -74°; C5-O6-C7-C8 -1°; C5-C12-N13-H31 25°; C12-C14-N16-N17 76°	2.40
4	C1-C2-C3-C4 -63°; C4-C5-O6-C7 -172°; C5-O6-C7-C8 -147°; C5-C12-N13-H31 -64°; C12-C14-N16-N17 176°	2.43
5	C1-C2-C3-C4 -68°; C4-C5-O6-C7 -167°; C5-O6-C7-C8 108°; C5-C12-N13-H31 -76°; C12-C14-N16-N17 -73°	2.53

CC[C@@H]1C[C@@H](Oc2ccco2)[C@@H](N)[C@]1(C)NN:

conformer	shape	relative energy (kcal/mol)
1	C1-C2-C3-C4 -69°; C4-C5-O6-C7 -75°; C5-O6-C7-C8 2°; C5-C12-N13-H31 42°; C12-C14-N16-N17 67°; hydrogen bond N17-H···N13 2.24 Å	0.00
2	C1-C2-C3-C4 -67°; C4-C5-O6-C7 -72°; C5-O6-C7-C8 179°; C5-C12-N13-H31 -67°; C12-C14-N16-N17 67°	1.19
3	C1-C2-C3-C4 -63°; C4-C5-O6-C7 -75°; C5-O6-C7-C8 3°; C5-C12-N13-H31 -167°; C12-C14-N16-N17 169°	2.16
4	C1-C2-C3-C4 36°; C4-C5-O6-C7 -166°; C5-O6-C7-C8 0°; C5-C12-N13-H31 -45°; C12-C14-N16-N17 69°	2.35
5	C1-C2-C3-C4 -175°; C4-C5-O6-C7 -70°; C5-O6-C7-C8 175°; C5-C12-N13-H31 50°; C12-C14-N16-N17 67°	2.95

CC[C@@H]1C[C@@H](Oc2ccco2)[C@H](N)[C@]1(C)NN:

conformer	shape	relative energy (kcal/mol)
1	C1-C2-C3-C4 -62°; C4-C5-O6-C7 -170°; C5-O6-C7-C8 0°; C5-C12-N13-H31 176°; C12-C14-N16-N17 69°	0.00
2	C1-C2-C3-C4 -63°; C4-C5-O6-C7 -75°; C5-O6-C7-C8 0°; C5-C12-N13-H31 -90°; C12-C14-N16-N17 168°	0.43
3	C1-C2-C3-C4 -66°; C4-C5-O6-C7 59°; C5-O6-C7-C8 -7°; C5-C12-N13-H31 160°; C12-C14-N16-N17 160°; hydrogen bond N16-H···N13 2.22 Å	0.75
4	C1-C2-C3-C4 -64°; C4-C5-O6-C7 -71°; C5-O6-C7-C8 177°; C5-C12-N13-H31 -41°; C12-C14-N16-N17 72°; hydrogen bond N17-H···N13 2.23 Å	0.83
5	C1-C2-C3-C4 -170°; C4-C5-O6-C7 -168°; C5-O6-C7-C8 -10°; C5-C12-N13-H31 170°; C12-C14-N16-N17 -56°	1.16

CC[C@@H]1C[C@@H](P(C)C)OC[C@@H]1C(=O)OC:

conformer	shape	relative energy (kcal/mol)
1	C1-C2-C3-C4 -64°; C4-C5-P6-C7 176°; C10-C11-C12-O13 -178°; C11-C12-O14-C15 180°; C2 on C3 axial; P6 on C5 equatorial; C12 on C11 equatorial	0.00
2	C1-C2-C3-C4 -62°; C4-C5-P6-C7 178°; C10-C11-C12-O13 -44°; C11-C12-O14-C15 177°	3.02
3	C1-C2-C3-C4 -66°; C4-C5-P6-C7 173°; C10-C11-C12-O13 -45°; C11-C12-O14-C15 177°	3.23
4	C1-C2-C3-C4 -68°; C4-C5-P6-C7 -78°; C10-C11-C12-O13 -45°; C11-C12-O14-C15 177°	3.32
5	C1-C2-C3-C4 -61°; C4-C5-P6-C7 179°; C10-C11-C12-O13 -82°; C11-C12-O14-C15 -177°	3.69

CC[C@@H]1C[C@@H](P(C)C)OC[C@H]1C(=O)OC:

conformer	shape	relative energy (kcal/mol)
1	C1-C2-C3-C4 -63°; C4-C5-P6-C7 -70°; C10-C11-C12-O13 131°; C11-C12-O14-C15 -180°; C2 on C3 axial; P6 on C5 equatorial; C12 on C11 axial	0.00
2	C1-C2-C3-C4 64°; C4-C5-P6-C7 -170°; C10-C11-C12-O13 52°; C11-C12-O14-C15 -179°; C2 on C3 equatorial; P6 on C5 axial; C12 on C11 equatorial	0.08
3	C1-C2-C3-C4 -174°; C4-C5-P6-C7 -168°; C10-C11-C12-O13 68°; C11-C12-O14-C15 178°; C2 on C3 equatorial; P6 on C5 axial; C12 on C11 equatorial	0.18
4	C1-C2-C3-C4 -171°; C4-C5-P6-C7 -70°; C10-C11-C12-O13 -44°; C11-C12-O14-C15 179°; C2 on C3 axial; P6 on C5 equatorial; C12 on C11 axial	1.14
5	C1-C2-C3-C4 -173°; C4-C5-P6-C7 54°; C10-C11-C12-O13 -37°; C11-C12-O14-C15 179°; C2 on C3 axial; P6 on C5 equatorial; C12 on C11 axial	2.51